Effects of one substituent (calculated, gas phase, 298.15 K, machine-learned potential, ±0.5 kcal/mol):

Bond dissociation enthalpy:

substituent: molecule; product; bond dissociation enthalpy (kcal/mol)
tert-butyl: CCc1cccc(C(=O)NCC(C)(C)C)c1; CCc1cccc(C(=O)[N]CC(C)(C)C)c1 + [H]; 105.4
hydroxymethyl: CCc1cccc(C(=O)NCCO)c1; CCc1cccc(C(=O)[N]CCO)c1 + [H]; 105.8
H: CCc1cccc(C(=O)NC)c1; CCc1cccc(C(=O)[N]C)c1 + [H]; 105.8
methylthio: CCc1cccc(C(=O)NCSC)c1; CCc1cccc(C(=O)[N]CSC)c1 + [H]; 105.8
cyclopropyl: CCc1cccc(C(=O)NCC2CC2)c1; CCc1cccc(C(=O)[N]CC2CC2)c1 + [H]; 106.0
mercapto: CCc1cccc(C(=O)NCS)c1; CCc1cccc(C(=O)[N]CS)c1 + [H]; 106.0
methyl: CCNC(=O)c1cccc(CC)c1; CC[N]C(=O)c1cccc(CC)c1 + [H]; 106.1
vinyl: C=CCNC(=O)c1cccc(CC)c1; C=CC[N]C(=O)c1cccc(CC)c1 + [H]; 106.4
phenyl: CCc1cccc(C(=O)NCc2ccccc2)c1; CCc1cccc(C(=O)[N]Cc2ccccc2)c1 + [H]; 106.5
amino: CCc1cccc(C(=O)NCN)c1; CCc1cccc(C(=O)[N]CN)c1 + [H]; 106.6
cyano: CCc1cccc(C(=O)NCC#N)c1; CCc1cccc(C(=O)[N]CC#N)c1 + [H]; 106.8
bromo: CCc1cccc(C(=O)NCBr)c1; CCc1cccc(C(=O)[N]CBr)c1 + [H]; 107.0
ethynyl: C#CCNC(=O)c1cccc(CC)c1; C#CC[N]C(=O)c1cccc(CC)c1 + [H]; 107.0
methoxy: CCc1cccc(C(=O)NCOC)c1; CCc1cccc(C(=O)[N]COC)c1 + [H]; 107.2
trifluoromethyl: CCc1cccc(C(=O)NCC(F)(F)F)c1; CCc1cccc(C(=O)[N]CC(F)(F)F)c1 + [H]; 107.4
acetyl: CCc1cccc(C(=O)NCC(C)=O)c1; CCc1cccc(C(=O)[N]CC(C)=O)c1 + [H]; 108.2
chloro: CCc1cccc(C(=O)NCCl)c1; CCc1cccc(C(=O)[N]CCl)c1 + [H]; 108.5
formyl: CCc1cccc(C(=O)NCC=O)c1; CCc1cccc(C(=O)[N]CC=O)c1 + [H]; 108.6
methoxycarbonyl: CCc1cccc(C(=O)NCC(=O)OC)c1; CCc1cccc(C(=O)[N]CC(=O)OC)c1 + [H]; 108.8
acetoxy: CCc1cccc(C(=O)NCOC(C)=O)c1; CCc1cccc(C(=O)[N]COC(C)=O)c1 + [H]; 108.8

Deprotonation enthalpy:

substituent: molecule; product; deprotonation enthalpy (kcal/mol)
carbamoyl: NC(=O)COC(=O)C(O)O; NC(=O)COC(=O)C([O-])O; 337.9
nitro: O=C(OC[N+](=O)[O-])C(O)O; O=C(OC[N+](=O)[O-])C([O-])O; 343.6
hydroxymethyl: O=C(OCCO)C(O)O; O=C(OCCO)C([O-])O; 344.0
acetamido: CC(=O)NCOC(=O)C(O)O; CC(=O)NCOC(=O)C([O-])O; 344.4
bromo: O=C(OCBr)C(O)O; O=C(OCBr)C([O-])O; 346.6
acetyl: CC(=O)COC(=O)C(O)O; CC(=O)COC(=O)C([O-])O; 347.2
formyl: O=CCOC(=O)C(O)O; O=CCOC(=O)C([O-])O; 348.8
trifluoromethyl: O=C(OCC(F)(F)F)C(O)O; O=C(OCC(F)(F)F)C([O-])O; 349.2
methylthio: CSCOC(=O)C(O)O; CSCOC(=O)C([O-])O; 349.3
aminomethyl: NCCOC(=O)C(O)O; NCCOC(=O)C([O-])O; 350.1
methoxy: COCOC(=O)C(O)O; COCOC(=O)C([O-])O; 350.7
fluoro: O=C(OCF)C(O)O; O=C(OCF)C([O-])O; 350.9
ethynyl: C#CCOC(=O)C(O)O; C#CCOC(=O)C([O-])O; 353.1
tert-butyl: CC(C)(C)COC(=O)C(O)O; CC(C)(C)COC(=O)C([O-])O; 354.2
dimethylamino: CN(C)COC(=O)C(O)O; CN(C)COC(=O)C([O-])O; 354.5
amino: NCOC(=O)C(O)O; NCOC(=O)C([O-])O; 354.9
vinyl: C=CCOC(=O)C(O)O; C=CCOC(=O)C([O-])O; 355.1
isopropyl: CC(C)COC(=O)C(O)O; CC(C)COC(=O)C([O-])O; 355.2
methyl: CCOC(=O)C(O)O; CCOC(=O)C([O-])O; 356.3
H: COC(=O)C(O)O; COC(=O)C([O-])O; 356.7

substituent: molecule; product; deprotonation enthalpy (kcal/mol)
chloro: O=C(O)C(Cl)NC(F)F; O=C([O-])C(Cl)NC(F)F; 324.9
2-oxopropyl: CC(=O)CC(NC(F)F)C(=O)O; CC(=O)CC(NC(F)F)C(=O)[O-]; 327.8
phenyl: O=C(O)C(NC(F)F)c1ccccc1; O=C([O-])C(NC(F)F)c1ccccc1; 328.4
silyl: O=C(O)C([SiH3])NC(F)F; O=C([O-])C([SiH3])NC(F)F; 328.4
vinyl: C=CC(NC(F)F)C(=O)O; C=CC(NC(F)F)C(=O)[O-]; 329.0
benzyl: O=C(O)C(Cc1ccccc1)NC(F)F; O=C([O-])C(Cc1ccccc1)NC(F)F; 329.6
trimethylsilyl: C[Si](C)(C)C(NC(F)F)C(=O)O; C[Si](C)(C)C(NC(F)F)C(=O)[O-]; 332.0
H: O=C(O)CNC(F)F; O=C([O-])CNC(F)F; 333.2